Calculated forces (±0.2 kcal/mol/Å), one bond to hydrogen stretched or pressed. Atoms in the order of the SMILES, hydrogens last

| molecule | bond | relaxed length (Å) | length (Å) | force on H, away from its neighbour (kcal/mol/Å) | energy above the relaxed shape (kcal/mol) |
| --- | --- | --- | --- | --- | --- |
| C=C[C@H](C[C@@H](C=C)C(F)F)C(C)C | C4–H18 | 1.093 | 1.421 | -101.1 | 22.5 |